# Isomers (calculated, isolated molecules, 298.15 K)

## C3H9OPSi (±0.7 kJ/mol)

isomer                   relative enthalpy (kJ/mol)
[SiH3][P@@H]C[C@H]1CO1   0.4
[SiH3][P@@H]C[C@@H]1CO1  0.0

## C7H8O (±0.8 kJ/mol)

isomer               relative enthalpy (kJ/mol)
C#C/C=C\C[C@@H]1CO1  0.0
C#C/C=C/C[C@@H]1CO1  2.7

## C6H11NO3S (±0.9 kJ/mol)

isomer                   relative enthalpy (kJ/mol)
CC(=O)C/N=C/CS(C)(=O)=O  0.0
CC(=O)C/N=C\CS(C)(=O)=O  15.0

## C15H21N5O3 (±4 kJ/mol)

isomer                                          relative enthalpy (kJ/mol)
CN(c1ccc(OCC(C)(C)C)c(NO)c1)c1nncc(O)n1         343.7
COC(=O)n1cc(/C=C/[C@@]2(C(=O)NC3CC3)CCCNC2)nn1  293.9
COC(=O)N(C)/C=C/c1ncnc(NC(=O)C2CCCCC2)n1        0.0

## C7H12O3 (±0.8 kJ/mol)

isomer                       relative enthalpy (kJ/mol)
CC(C)[C@@H]1C[C@@H](O)OC1=O  0.0
CC(C)[C@@H]1C[C@H](O)OC1=O   5.5

## C16H19ClN4O3 (±4 kJ/mol)

isomer                                               relative enthalpy (kJ/mol)
O=C(N[C@@H]1C[C@H](Cl)CC[C@H](COc2nnno2)C1)c1ccccc1  0.0
CC(C)(CCCO)Cc1ccc(Cl)cc1/N=C/C(=O)c1nnno1            113.5

## C10H17N3O2S2Si (±1.2 kJ/mol)

isomer                                      relative enthalpy (kJ/mol)
C[Si](C)(C)[C@@H]1CSc2cnsc2[C@@H]1NOC(N)=O  0.0
C[Si](C)(C)[C@@H]1CSc2cnsc2[C@H]1NOC(N)=O   1.5

## C3H5NO3 (±0.7 kJ/mol)

isomer                  relative enthalpy (kJ/mol)
O=C(O)[C@@H]1N[C@H]1O   0.0
O=C(O)[C@@H]1N[C@@H]1O  1.8